Reaction thermochemistry, calculated (isolated molecules, 298.15 K, machine-learned potential, ±0.6 kcal/mol)

reaction: type | heat of reaction (kcal/mol) | ΔG (kcal/mol)
- CC(C)(C)CCO + C (methane) -> CC(C)C (isobutane) + CCCO (1-propanol): exchange of groups with methane | 3.6 | 2.0
- COCSCS + OO (hydrogen peroxide) -> COCS(=O)CS + O (water): oxidation of the sulfur atom with hydrogen peroxide | -49.9 | -48.7
- CC1(F)CCC2CC2C1 + ClCl (chlorine) -> CC1(F)CC(Cl)C2CC2C1 + Cl (hydrogen chloride): chlorination of a saturated carbon | -32.0 | -31.5
- CN(CCN)C(=O)CF + ClCl (chlorine) -> CN(CCN)C(=O)C(F)Cl + Cl (hydrogen chloride): chlorination of a saturated carbon | -28.7 | -27.9
- Brc1cnc[nH]1 + ClCl (chlorine) -> Clc1ncc(Br)[nH]1 + Cl (hydrogen chloride): chlorination of the aromatic ring | -26.9 | -26.5
- Sc1cccs1 (2-mercaptothiophene) + O[N+](=O)[O-] (nitric acid) -> O=[N+]([O-])c1ccc(S)s1 + O (water): nitration of the aromatic ring with nitric acid | -25.9 | -24.8
- CCC=C=CCC + Br (hydrogen bromide) -> CCC=C(Br)CCC: addition of hydrogen bromide to the C=C bond | -28.7 | -17.3
- Nc1nncn1C(=O)O + CO (methanol) -> COC(=O)n1cnnc1N + O (water): esterification with methanol | -5.5 | -4.4